Deprotonation enthalpies (computed, gas phase, 298.15 K, from a machine-learned potential, ±0.02 eV)

**NCNC(=O)CO**

{"ion_formed": "NC[N-]C(=O)CO", "atom": "N", "deprotonation_enthalpy_ev": 15.088}
{"ion_formed": "NCNC(=O)C[O-]", "atom": "O", "deprotonation_enthalpy_ev": 15.519}
{"ion_formed": "NCNC(=O)[CH-]O", "atom": "C", "deprotonation_enthalpy_ev": 16.102}
{"ion_formed": "[NH-]CNC(=O)CO", "atom": "N", "deprotonation_enthalpy_ev": 16.305}

**NCNC(=O)C[N+](=O)[O-]**

{"ion_formed": "NCNC(=O)[CH-][N+](=O)[O-]", "atom": "C", "deprotonation_enthalpy_ev": 14.284}
{"ion_formed": "NC[N-]C(=O)C[N+](=O)[O-]", "atom": "N", "deprotonation_enthalpy_ev": 14.863}

**O=C(CB(O)O)NCS**

{"ion_formed": "O=C(CB(O)O)NC[S-]", "atom": "S", "deprotonation_enthalpy_ev": 14.636}
{"ion_formed": "O=C(CB(O)O)[N-]CS", "atom": "N", "deprotonation_enthalpy_ev": 14.802}
{"ion_formed": "O=C(CB([O-])O)NCS", "atom": "O", "deprotonation_enthalpy_ev": 14.842}
{"ion_formed": "O=C([CH-]B(O)O)NCS", "atom": "C", "deprotonation_enthalpy_ev": 15.093}

**O=C(CBr)NCCO**

{"ion_formed": "O=C(CBr)[N-]CCO", "atom": "N", "deprotonation_enthalpy_ev": 14.927}
{"ion_formed": "O=C([CH-]Br)NCCO", "atom": "C", "deprotonation_enthalpy_ev": 15.445}
{"ion_formed": "O=C(CBr)NCC[O-]", "atom": "O", "deprotonation_enthalpy_ev": 15.577}

**O=C(CBr)NCF**

{"ion_formed": "O=C(CBr)[N-]CF", "atom": "N", "deprotonation_enthalpy_ev": 15.051}
{"ion_formed": "O=C([CH-]Br)NCF", "atom": "C", "deprotonation_enthalpy_ev": 15.517}

**O=C(CBr)NCO**

{"ion_formed": "O=C(CBr)[N-]CO", "atom": "N", "deprotonation_enthalpy_ev": 15.008}
{"ion_formed": "O=C([CH-]Br)NCO", "atom": "C", "deprotonation_enthalpy_ev": 15.521}
{"ion_formed": "O=C(CBr)NC[O-]", "atom": "O", "deprotonation_enthalpy_ev": 15.533}